# Computed conformers (isolated molecules, atoms numbered as in the SMILES, hydrogens last, ±0.1 kcal/mol)

## C[Si](C)(C)c1cccc(/N=N/C2CCCC2)c1

conformer	shape	ΔE (kcal/mol)
1	C1-Si2-C5-C6 7°; C8-C9-N10-N11 4°; N10-N11-C12-C13 128°	0.00
2	C1-Si2-C5-C6 -177°; C8-C9-N10-N11 -172°; N10-N11-C12-C13 128°	0.04
3	C1-Si2-C5-C6 -32°; C8-C9-N10-N11 -3°; N10-N11-C12-C13 128°	0.14
4	C1-Si2-C5-C6 4°; C8-C9-N10-N11 -1°; N10-N11-C12-C13 -124°	0.31
5	C1-Si2-C5-C6 -8°; C8-C9-N10-N11 177°; N10-N11-C12-C13 123°	0.39

## C[Si](C)(C)c1cccc(NC(=O)O)c1

conformer	shape	ΔE (kcal/mol)
1	C1-Si2-C5-C6 1°; C8-C9-N10-C11 179°; C9-N10-C11-O12 1°; N10-C11-O13-H28 -180°	0.00
2	C1-Si2-C5-C6 -180°; C8-C9-N10-C11 -1°; C9-N10-C11-O12 0°; N10-C11-O13-H28 180°	0.05
3	C1-Si2-C5-C6 -59°; C8-C9-N10-C11 179°; C9-N10-C11-O12 0°; N10-C11-O13-H28 -180°	0.13
4	C1-Si2-C5-C6 -120°; C8-C9-N10-C11 -1°; C9-N10-C11-O12 0°; N10-C11-O13-H28 180°	0.15
5	C1-Si2-C5-C6 0°; C8-C9-N10-C11 0°; C9-N10-C11-O12 -180°; N10-C11-O13-H28 -180°	2.67

## C[Si](C)(C)c1cccc(NC[C@H](N)Oc2cnn(/C=N\O)n2)c1

conformer	shape	ΔE (kcal/mol)
1	C1-Si2-C5-C6 -171°; C8-C9-N10-C11 -26°; C9-N10-C11-C12 -80°; N10-C11-C12-N13 177°; C11-C12-N13-H40 177°	0.00
2	C1-Si2-C5-C6 -72°; C8-C9-N10-C11 163°; C9-N10-C11-C12 -177°; N10-C11-C12-N13 179°; C11-C12-N13-H40 175°; hydrogen bond O21-H···N17 1.82 Å	0.25
3	C1-Si2-C5-C6 -167°; C8-C9-N10-C11 139°; C9-N10-C11-C12 -86°; N10-C11-C12-N13 -69°; C11-C12-N13-H40 174°	1.15
4	C1-Si2-C5-C6 -111°; C8-C9-N10-C11 -160°; C9-N10-C11-C12 -178°; N10-C11-C12-N13 62°; C11-C12-N13-H40 -175°; hydrogen bond O21-H···N17 1.82 Å	1.28
5	C1-Si2-C5-C6 144°; C8-C9-N10-C11 -42°; C9-N10-C11-C12 -72°; N10-C11-C12-N13 -69°; C11-C12-N13-H40 173°; hydrogen bond O21-H···N17 1.82 Å	1.33

## C[Si](C)(C)c1cccc(NO)c1

conformer	shape	ΔE (kcal/mol)
1	C1-Si2-C5-C6 -171°; C8-C9-N10-O11 -29°; C9-N10-O11-H26 122°	0.00
2	C1-Si2-C5-C6 -55°; C8-C9-N10-O11 156°; C9-N10-O11-H26 122°	0.09

## C[Si](C)(C)c1cccc(S(=O)(=O)NCO)c1

conformer	shape	ΔE (kcal/mol)
1	C1-Si2-C5-C6 7°; C8-C9-S10-O11 35°; C9-S10-N13-C14 -88°; S10-N13-C14-O15 -73°; N13-C14-O15-H32 63°; hydrogen bond O15-H···O12 2.15 Å	0.00
2	C1-Si2-C5-C6 -178°; C8-C9-S10-O11 143°; C9-S10-N13-C14 89°; S10-N13-C14-O15 73°; N13-C14-O15-H32 -63°; hydrogen bond O15-H···O12 2.15 Å	0.05
3	C1-Si2-C5-C6 -113°; C8-C9-S10-O11 13°; C9-S10-N13-C14 89°; S10-N13-C14-O15 72°; N13-C14-O15-H32 -63°; hydrogen bond O15-H···O11 2.14 Å	0.12
4	C1-Si2-C5-C6 9°; C8-C9-S10-O11 -12°; C9-S10-N13-C14 -90°; S10-N13-C14-O15 -73°; N13-C14-O15-H32 63°; hydrogen bond O15-H···O11 2.15 Å	0.16

## C[Si](C)(C)c1cccc(SB(O)O)c1

conformer	shape	ΔE (kcal/mol)
1	C1-Si2-C5-C6 -114°; C8-C9-S10-B11 112°; C9-S10-B11-O12 -179°; S10-B11-O12-H27 0°; S10-B11-O13-H28 0°	0.00
2	C1-Si2-C5-C6 -4°; C8-C9-S10-B11 104°; C9-S10-B11-O12 -179°; S10-B11-O12-H27 0°; S10-B11-O13-H28 1°	0.02
3	C1-Si2-C5-C6 -170°; C8-C9-S10-B11 112°; C9-S10-B11-O12 -179°; S10-B11-O12-H27 1°; S10-B11-O13-H28 0°	0.08
4	C1-Si2-C5-C6 -117°; C8-C9-S10-B11 -88°; C9-S10-B11-O12 -179°; S10-B11-O12-H27 0°; S10-B11-O13-H28 0°	0.13
5	C1-Si2-C5-C6 -8°; C8-C9-S10-B11 84°; C9-S10-B11-O12 180°; S10-B11-O12-H27 1°; S10-B11-O13-H28 0°	0.16